**Tautomers (computed, gas phase, 298.15 K, ±0.02 eV)**

tautomer A                          tautomer B                           ΔH (A to B) (eV)  ΔG (A to B) (eV)  B at equilibrium (%)
CC(=O)c1ncc(C)o1                    C=C(O)c1ncc(C)o1                     0.327             0.372             <1
CC(=O)c1ncc(C)o1                    C=c1cnc(=C(C)O)o1                    0.951             0.999             <1
CC(=O)c1nccc2nc[nH]c12              CC(=O)C1N=CC=C2N=CN=C21              1.998             1.960             <1
CC(=O)c1nccc2nc[nH]c12              CC(O)=c1nccc2c1=NC=N2                0.907             0.917             <1
CC(=O)c1nccc2nc[nH]c12              C=C(O)C1N=CC=C2N=CN=C21              2.380             2.388             <1
CC(=O)c1nccc2nc[nH]c12              C=C(O)c1nccc2[nH]cnc12               0.547             0.580             <1
CC(=O)c1nccnc1C(C)C=NO              CC(=CN=O)C1=NC=CNC1=C(C)O            1.926             1.904             <1
CC(=O)c1nccnc1C(C)C=NO              CC(=O)C1N=CC=NC1=C(C)C=NO            1.019             1.006             <1
CC(=O)c1nccnc1C(C)C=NO              C=C(O)C1=C(C(C)=CN=O)NC=CN1          2.384             2.379             <1
CC(=O)c1nccnc1C(C)C=NO              C=C(O)C1=NC=CNC1=C(C)CN=O            1.865             1.918             <1
CC(=O)c1ncn[nH]1                    C=C(O)c1nnc[nH]1                     0.690             0.721             <1
CC(=O)c1ncn[nH]1                    CC(=O)c1nc[nH]n1                     0.182             0.181             <1
CC(=O)c1ncn[nH]1                    CC(=O)c1nnc[nH]1                     0.192             0.183             <1
CC(=O)c1ncn[nH]1                    CC(O)=C1N=CN=N1                      0.968             0.992             <1
CC(=O)c1ncnc2nc(S(N)(=O)=O)[nH]c12  C=C(O)c1nc[nH]c2nc(S(N)(=O)=O)nc1-2  0.732             0.773             <1
CC(=O)c1ncnc2nc(S(N)(=O)=O)[nH]c12  CC(O)=c1ncnc2c1=NC(S(N)(=O)=O)=N2    0.987             0.994             <1
CC(=O)c1ncnc2nc(S(N)(=O)=O)[nH]c12  C=C(O)c1[nH]cnc2nc(S(N)(=O)=O)nc1-2  0.844             0.873             <1
CC(=O)c1ncnc2nc(S(N)(=O)=O)[nH]c12  CC(=O)c1[nH]cnc2nc(S(N)(=O)=O)nc1-2  0.386             0.391             <1
CC(=O)c1ncno1                       C=C(O)c1ncno1                        0.250             0.292             <1